Isomers of C11H12N2O4, computed (isolated molecules, 298.15 K, from a machine-learned potential, ±1.1 kJ/mol)

{"isomer": "O=C(O)[C@H]1CN[C@H](C(=O)Oc2ccccn2)C1", "enthalpy_above_the_lowest_of_these_kj_per_mol": 5.4}
{"isomer": "O=C(O)[C@H]1CN[C@@H](C(=O)Oc2ccccn2)C1", "enthalpy_above_the_lowest_of_these_kj_per_mol": 0.0}